Conformers (calculated, gas phase, atoms numbered as in the SMILES, hydrogens last, machine-learned potential, ±0.4 kJ/mol)

CP(C)c1cc(/C=N/O)ccn1

conformer: shape | ΔE (kJ/mol)
1: C1-P2-C4-C5 130°; C5-C6-C7-N8 -180°; C7-N8-O9-H21 -180° | 0.0
2: C1-P2-C4-C5 130°; C5-C6-C7-N8 -1°; C7-N8-O9-H21 180° | 0.9
3: C1-P2-C4-C5 156°; C5-C6-C7-N8 -3°; C7-N8-O9-H21 180° | 2.7
4: C1-P2-C4-C5 80°; C5-C6-C7-N8 -3°; C7-N8-O9-H21 180° | 3.3

NC(=O)[C@@H](Cl)Cc1ccc(N)cc1

1: H14-N1-C2-O3 175°; N1-C2-C4-Cl5 -9°; C2-C4-C6-C7 -61°; C4-C6-C7-C8 85°; C9-C10-N11-H21 27° | 0.0
2: H14-N1-C2-O3 175°; N1-C2-C4-Cl5 -11°; C2-C4-C6-C7 -58°; C4-C6-C7-C8 88°; C9-C10-N11-H21 27° | 0.0
3: H14-N1-C2-O3 3°; N1-C2-C4-Cl5 -6°; C2-C4-C6-C7 -61°; C4-C6-C7-C8 -93°; C9-C10-N11-H21 27° | 0.6
4: H14-N1-C2-O3 -4°; N1-C2-C4-Cl5 -15°; C2-C4-C6-C7 167°; C4-C6-C7-C8 99°; C9-C10-N11-H21 -156° | 3.9
5: H14-N1-C2-O3 13°; N1-C2-C4-Cl5 82°; C2-C4-C6-C7 73°; C4-C6-C7-C8 86°; C9-C10-N11-H21 -27° | 8.9

c1cc(COC2CCCCC2)ncn1

1: C2-C3-C4-O5 -3°; C3-C4-O5-C6 169°; C4-O5-C6-C7 -168°; O5 on C6 equatorial | 0.0
2: C2-C3-C4-O5 -17°; C3-C4-O5-C6 -78°; C4-O5-C6-C7 -80°; O5 on C6 equatorial | 1.3
3: C2-C3-C4-O5 0°; C3-C4-O5-C6 -179°; C4-O5-C6-C7 65°; O5 on C6 equatorial | 8.0
4: C2-C3-C4-O5 -20°; C3-C4-O5-C6 -98°; C4-O5-C6-C7 57°; O5 on C6 equatorial | 10.3